Conformers of CN(C)C/C=C/c1ccc(Cl)cc1 (computed, gas phase, atoms numbered as in the SMILES, hydrogens last, ±0.1 kcal/mol):

conformer,shape,energy above the lowest (kcal/mol)
1,C1-N2-C4-C5 68°; N2-C4-C5-C6 -126°; C5-C6-C7-C8 3°,0.00
2,C1-N2-C4-C5 67°; N2-C4-C5-C6 -126°; C5-C6-C7-C8 14°,0.03
3,C1-N2-C4-C5 75°; N2-C4-C5-C6 15°; C5-C6-C7-C8 -167°,0.84
4,C1-N2-C4-C5 -61°; N2-C4-C5-C6 -106°; C5-C6-C7-C8 20°,1.67
5,C1-N2-C4-C5 177°; N2-C4-C5-C6 -104°; C5-C6-C7-C8 -164°,1.96